## Calculated tautomeric equilibria (isolated molecules, 298.15 K, from a machine-learned potential, ±0.4 kcal/mol)

tautomer A	tautomer B	ΔH (A to B) (kcal/mol)	ΔG (A to B) (kcal/mol)
CN1CC(C(=O)c2nn[nH]n2)CS1	CN1CC(C(=O)c2nnn[nH]2)CS1	-2.2	-2.1
CN1CC(C(=O)c2nn[nH]n2)CS1	CN1CC(C(=O)C2N=NN=N2)CS1	27.5	26.5
CN1CC(C(=O)c2nn[nH]n2)CS1	CN1CC(=C(O)c2nn[nH]n2)CS1	0.9	1.2
O=Cc1ccc(O)o1	O=C1C=CC(=CO)O1	-7.4	-7.1
O=Cc1ccc(O)o1	O=CC1=CCC(=O)O1	-5.9	-6.1
O=Cc1ccc(O)o1	O=CC1C=CC(=O)O1	-3.1	-3.3
CN(CCl)C(=O)CC(C)(C)C	CN(CCl)C(O)=CC(C)(C)C	23.5	24.2
CCOC(C)=S	C=C(S)OCC	14.9	15.1